Calculated bond dissociation enthalpies (isolated molecules, 298.15 K, ±2 kJ/mol):

O=C(CC(F)(F)F)c1cccc([N+](=O)[O-])c1:

{"bond": "C-C", "radicals_formed": "O=[C]c1cccc([N+](=O)[O-])c1 + [CH2]C(F)(F)F", "bond_dissociation_enthalpy_kj_per_mol": 351}
{"bond": "C-C", "radicals_formed": "[CH2]C(=O)c1cccc([N+](=O)[O-])c1 + F[C](F)F", "bond_dissociation_enthalpy_kj_per_mol": 380}
{"bond": "C-F", "radicals_formed": "O=C(C[C](F)F)c1cccc([N+](=O)[O-])c1 + [F]", "bond_dissociation_enthalpy_kj_per_mol": 528}
{"bond": "C-C", "radicals_formed": "O=[C]CC(F)(F)F + O=[N+]([O-])c1c[c]ccc1", "bond_dissociation_enthalpy_kj_per_mol": 408}
{"bond": "C-H", "radicals_formed": "O=C([CH]C(F)(F)F)c1cccc([N+](=O)[O-])c1 + [H]", "bond_dissociation_enthalpy_kj_per_mol": 412}
{"bond": "C-H", "radicals_formed": "O=C(CC(F)(F)F)c1[c]ccc([N+](=O)[O-])c1 + [H]", "bond_dissociation_enthalpy_kj_per_mol": 473}
{"bond": "C-H", "radicals_formed": "O=C(CC(F)(F)F)c1c[c]cc([N+](=O)[O-])c1 + [H]", "bond_dissociation_enthalpy_kj_per_mol": 477}
{"bond": "C-H", "radicals_formed": "O=C(CC(F)(F)F)c1cc[c]c([N+](=O)[O-])c1 + [H]", "bond_dissociation_enthalpy_kj_per_mol": 486}
{"bond": "C-H", "radicals_formed": "O=C(CC(F)(F)F)c1[c]c([N+](=O)[O-])ccc1 + [H]", "bond_dissociation_enthalpy_kj_per_mol": 479}
{"bond": "C-N", "radicals_formed": "O=C(CC(F)(F)F)c1c[c]ccc1 + O=[N+][O-]", "bond_dissociation_enthalpy_kj_per_mol": 303}

NCC(N)CC(N)=O:

{"bond": "C-N", "radicals_formed": "[NH2] + [CH2]C(N)CC(N)=O", "bond_dissociation_enthalpy_kj_per_mol": 369}
{"bond": "C-C", "radicals_formed": "[CH2]N + N[CH]CC(N)=O", "bond_dissociation_enthalpy_kj_per_mol": 325}
{"bond": "C-N", "radicals_formed": "NC[CH]CC(N)=O + [NH2]", "bond_dissociation_enthalpy_kj_per_mol": 366}
{"bond": "C-C", "radicals_formed": "N[CH]CN + [CH2]C(N)=O", "bond_dissociation_enthalpy_kj_per_mol": 342}
{"bond": "C-C", "radicals_formed": "[CH2]C(N)CN + N[C]=O", "bond_dissociation_enthalpy_kj_per_mol": 378}
{"bond": "C-N", "radicals_formed": "NCC(N)C[C]=O + [NH2]", "bond_dissociation_enthalpy_kj_per_mol": 423}
{"bond": "N-H", "radicals_formed": "[NH]CC(N)CC(N)=O + [H]", "bond_dissociation_enthalpy_kj_per_mol": 420}
{"bond": "C-H", "radicals_formed": "N[CH]C(N)CC(N)=O + [H]", "bond_dissociation_enthalpy_kj_per_mol": 389}
{"bond": "C-H", "radicals_formed": "NC[C](N)CC(N)=O + [H]", "bond_dissociation_enthalpy_kj_per_mol": 379}
{"bond": "N-H", "radicals_formed": "[NH]C(CN)CC(N)=O + [H]", "bond_dissociation_enthalpy_kj_per_mol": 422}
{"bond": "C-H", "radicals_formed": "NCC(N)[CH]C(N)=O + [H]", "bond_dissociation_enthalpy_kj_per_mol": 402}
{"bond": "N-H", "radicals_formed": "[NH]C(=O)CC(N)CN + [H]", "bond_dissociation_enthalpy_kj_per_mol": 478}

CC(=O)C1CC(S)OC1=O:

{"bond": "C-C", "radicals_formed": "[CH3] + O=[C]C1CC(S)OC1=O", "bond_dissociation_enthalpy_kj_per_mol": 371}
{"bond": "C-C", "radicals_formed": "C[C]=O + O=C1[CH]CC(S)O1", "bond_dissociation_enthalpy_kj_per_mol": 329}
{"bond": "C-S", "radicals_formed": "CC(=O)C1C[CH]OC1=O + [SH]", "bond_dissociation_enthalpy_kj_per_mol": 307}
{"bond": "C-H", "radicals_formed": "[CH2]C(=O)C1CC(S)OC1=O + [H]", "bond_dissociation_enthalpy_kj_per_mol": 403}
{"bond": "C-H", "radicals_formed": "CC(=O)[C]1CC(S)OC1=O + [H]", "bond_dissociation_enthalpy_kj_per_mol": 376}
{"bond": "C-H", "radicals_formed": "CC(=O)C1[CH]C(S)OC1=O + [H]", "bond_dissociation_enthalpy_kj_per_mol": 412}
{"bond": "C-H", "radicals_formed": "CC(=O)C1C[C](S)OC1=O + [H]", "bond_dissociation_enthalpy_kj_per_mol": 396}
{"bond": "S-H", "radicals_formed": "CC(=O)C1CC([S])OC1=O + [H]", "bond_dissociation_enthalpy_kj_per_mol": 368}

CN(C)C=CC(=O)OCCO:

{"bond": "C-N", "radicals_formed": "[CH3] + C[N]C=CC(=O)OCCO", "bond_dissociation_enthalpy_kj_per_mol": 307}
{"bond": "C-N", "radicals_formed": "C[N]C + [CH]=CC(=O)OCCO", "bond_dissociation_enthalpy_kj_per_mol": 433}
{"bond": "C-C", "radicals_formed": "[CH]=CN(C)C + O=[C]OCCO", "bond_dissociation_enthalpy_kj_per_mol": 472}
{"bond": "C-O", "radicals_formed": "CN(C)C=C[C]=O + [O]CCO", "bond_dissociation_enthalpy_kj_per_mol": 414}
{"bond": "C-O", "radicals_formed": "CN(C)C=CC([O])=O + [CH2]CO", "bond_dissociation_enthalpy_kj_per_mol": 377}
{"bond": "C-C", "radicals_formed": "[CH2]OC(=O)C=CN(C)C + [CH2]O", "bond_dissociation_enthalpy_kj_per_mol": 366}
{"bond": "C-O", "radicals_formed": "[CH2]COC(=O)C=CN(C)C + [OH]", "bond_dissociation_enthalpy_kj_per_mol": 406}
{"bond": "C-H", "radicals_formed": "[CH2]N(C)C=CC(=O)OCCO + [H]", "bond_dissociation_enthalpy_kj_per_mol": 383}
{"bond": "C-H", "radicals_formed": "CN(C)[C]=CC(=O)OCCO + [H]", "bond_dissociation_enthalpy_kj_per_mol": 449}
{"bond": "C-H", "radicals_formed": "CN(C)C=[C]C(=O)OCCO + [H]", "bond_dissociation_enthalpy_kj_per_mol": 480}
{"bond": "C-H", "radicals_formed": "CN(C)C=CC(=O)O[CH]CO + [H]", "bond_dissociation_enthalpy_kj_per_mol": 414}
{"bond": "C-H", "radicals_formed": "CN(C)C=CC(=O)OC[CH]O + [H]", "bond_dissociation_enthalpy_kj_per_mol": 382}
{"bond": "O-H", "radicals_formed": "CN(C)C=CC(=O)OCC[O] + [H]", "bond_dissociation_enthalpy_kj_per_mol": 449}

CSC[SiH2]CCO:

{"bond": "C-S", "radicals_formed": "[CH3] + OCC[SiH2]C[S]", "bond_dissociation_enthalpy_kj_per_mol": 298}
{"bond": "C-S", "radicals_formed": "C[S] + [CH2][SiH2]CCO", "bond_dissociation_enthalpy_kj_per_mol": 304}
{"bond": "C-Si", "radicals_formed": "[CH2]SC + OCC[SiH2]", "bond_dissociation_enthalpy_kj_per_mol": 346}
{"bond": "C-Si", "radicals_formed": "CSC[SiH2] + [CH2]CO", "bond_dissociation_enthalpy_kj_per_mol": 379}
{"bond": "C-C", "radicals_formed": "[CH2][SiH2]CSC + [CH2]O", "bond_dissociation_enthalpy_kj_per_mol": 360}
{"bond": "C-O", "radicals_formed": "[CH2]C[SiH2]CSC + [OH]", "bond_dissociation_enthalpy_kj_per_mol": 394}
{"bond": "C-H", "radicals_formed": "[CH2]SC[SiH2]CCO + [H]", "bond_dissociation_enthalpy_kj_per_mol": 395}
{"bond": "C-H", "radicals_formed": "CS[CH][SiH2]CCO + [H]", "bond_dissociation_enthalpy_kj_per_mol": 375}
{"bond": "Si-H", "radicals_formed": "CSC[SiH]CCO + [H]", "bond_dissociation_enthalpy_kj_per_mol": 391}
{"bond": "C-H", "radicals_formed": "CSC[SiH2][CH]CO + [H]", "bond_dissociation_enthalpy_kj_per_mol": 404}
{"bond": "C-H", "radicals_formed": "CSC[SiH2]C[CH]O + [H]", "bond_dissociation_enthalpy_kj_per_mol": 387}
{"bond": "O-H", "radicals_formed": "CSC[SiH2]CC[O] + [H]", "bond_dissociation_enthalpy_kj_per_mol": 442}

CC(c1ccccc1)c1cccs1:

{"bond": "C-C", "radicals_formed": "[CH3] + [CH](c1ccccc1)c1cccs1", "bond_dissociation_enthalpy_kj_per_mol": 288}
{"bond": "C-C", "radicals_formed": "C[CH]c1cccs1 + [c]1ccccc1", "bond_dissociation_enthalpy_kj_per_mol": 358}
{"bond": "C-C", "radicals_formed": "C[CH]c1ccccc1 + [c]1cccs1", "bond_dissociation_enthalpy_kj_per_mol": 393}
{"bond": "C-H", "radicals_formed": "[CH2]C(c1ccccc1)c1cccs1 + [H]", "bond_dissociation_enthalpy_kj_per_mol": 425}
{"bond": "C-H", "radicals_formed": "C[C](c1ccccc1)c1cccs1 + [H]", "bond_dissociation_enthalpy_kj_per_mol": 330}
{"bond": "C-H", "radicals_formed": "CC(c1[c]cccc1)c1cccs1 + [H]", "bond_dissociation_enthalpy_kj_per_mol": 468}
{"bond": "C-H", "radicals_formed": "CC(c1c[c]ccc1)c1cccs1 + [H]", "bond_dissociation_enthalpy_kj_per_mol": 470}
{"bond": "C-H", "radicals_formed": "CC(c1cc[c]cc1)c1cccs1 + [H]", "bond_dissociation_enthalpy_kj_per_mol": 472}
{"bond": "C-H", "radicals_formed": "CC(c1ccccc1)c1[c]ccs1 + [H]", "bond_dissociation_enthalpy_kj_per_mol": 477}
{"bond": "C-H", "radicals_formed": "CC(c1ccccc1)c1c[c]cs1 + [H]", "bond_dissociation_enthalpy_kj_per_mol": 481}
{"bond": "C-H", "radicals_formed": "CC(c1ccccc1)c1cc[c]s1 + [H]", "bond_dissociation_enthalpy_kj_per_mol": 491}